Interaction energies, calculated (gas phase, molecules kept rigid in the shapes that they have in contact, zero with the same shapes far apart, machine-learned potential, ±0.1 kcal/mol):

C#CC[C@@H](F)Cl and COC, Cl···O

{"distance_angstrom": 3.20, "energy_kcal_per_mol": -3.5}
{"distance_angstrom": 3.40, "energy_kcal_per_mol": -5.0}
{"distance_angstrom": 3.60, "energy_kcal_per_mol": -5.4}
{"distance_angstrom": 3.80, "energy_kcal_per_mol": -5.1}
{"distance_angstrom": 4.00, "energy_kcal_per_mol": -4.6}
{"distance_angstrom": 4.30, "energy_kcal_per_mol": -3.6}
{"distance_angstrom": 4.60, "energy_kcal_per_mol": -2.7}
{"distance_angstrom": 5.10, "energy_kcal_per_mol": -1.6}
{"distance_angstrom": 5.60, "energy_kcal_per_mol": -1.0}
{"distance_angstrom": 6.60, "energy_kcal_per_mol": -0.4}
{"distance_angstrom": 7.60, "energy_kcal_per_mol": -0.2}
{"distance_angstrom": 9.60, "energy_kcal_per_mol": -0.1}

Clc1ccccc1 and FF, C···F

{"distance_angstrom": 2.59, "energy_kcal_per_mol": -0.4}
{"distance_angstrom": 2.79, "energy_kcal_per_mol": -1.2}
{"distance_angstrom": 2.99, "energy_kcal_per_mol": -1.3}
{"distance_angstrom": 3.19, "energy_kcal_per_mol": -1.2}
{"distance_angstrom": 3.39, "energy_kcal_per_mol": -1.1}
{"distance_angstrom": 3.69, "energy_kcal_per_mol": -0.8}
{"distance_angstrom": 3.99, "energy_kcal_per_mol": -0.6}
{"distance_angstrom": 4.49, "energy_kcal_per_mol": -0.3}
{"distance_angstrom": 4.99, "energy_kcal_per_mol": -0.2}
{"distance_angstrom": 5.99, "energy_kcal_per_mol": -0.1}
{"distance_angstrom": 6.99, "energy_kcal_per_mol": 0.0}
{"distance_angstrom": 8.99, "energy_kcal_per_mol": 0.0}

C[N+](C)(C)C and Fc1ccccc1, C···C

{"distance_angstrom": 3.29, "energy_kcal_per_mol": -6.5}
{"distance_angstrom": 3.49, "energy_kcal_per_mol": -8.6}
{"distance_angstrom": 3.69, "energy_kcal_per_mol": -9.1}
{"distance_angstrom": 3.89, "energy_kcal_per_mol": -8.8}
{"distance_angstrom": 4.09, "energy_kcal_per_mol": -8.1}
{"distance_angstrom": 4.39, "energy_kcal_per_mol": -6.9}
{"distance_angstrom": 4.69, "energy_kcal_per_mol": -5.7}
{"distance_angstrom": 5.19, "energy_kcal_per_mol": -4.2}
{"distance_angstrom": 5.69, "energy_kcal_per_mol": -3.1}
{"distance_angstrom": 6.69, "energy_kcal_per_mol": -1.9}
{"distance_angstrom": 7.69, "energy_kcal_per_mol": -1.1}
{"distance_angstrom": 9.69, "energy_kcal_per_mol": -0.5}

C=CC(C)C and ClC(Cl)Cl, C···Cl

{"distance_angstrom": 3.39, "energy_kcal_per_mol": -2.1}
{"distance_angstrom": 3.59, "energy_kcal_per_mol": -3.7}
{"distance_angstrom": 3.79, "energy_kcal_per_mol": -4.1}
{"distance_angstrom": 3.99, "energy_kcal_per_mol": -3.9}
{"distance_angstrom": 4.19, "energy_kcal_per_mol": -3.4}
{"distance_angstrom": 4.49, "energy_kcal_per_mol": -2.7}
{"distance_angstrom": 4.79, "energy_kcal_per_mol": -2.0}
{"distance_angstrom": 5.29, "energy_kcal_per_mol": -1.2}
{"distance_angstrom": 5.79, "energy_kcal_per_mol": -0.7}
{"distance_angstrom": 6.79, "energy_kcal_per_mol": -0.3}
{"distance_angstrom": 7.79, "energy_kcal_per_mol": -0.1}
{"distance_angstrom": 9.79, "energy_kcal_per_mol": 0.0}

CO and Fc1ccccc1, O···C

{"distance_angstrom": 2.92, "energy_kcal_per_mol": -1.7}
{"distance_angstrom": 3.12, "energy_kcal_per_mol": -3.5}
{"distance_angstrom": 3.32, "energy_kcal_per_mol": -3.9}
{"distance_angstrom": 3.52, "energy_kcal_per_mol": -3.6}
{"distance_angstrom": 3.72, "energy_kcal_per_mol": -3.2}
{"distance_angstrom": 4.02, "energy_kcal_per_mol": -2.4}
{"distance_angstrom": 4.32, "energy_kcal_per_mol": -1.8}
{"distance_angstrom": 4.82, "energy_kcal_per_mol": -1.1}
{"distance_angstrom": 5.32, "energy_kcal_per_mol": -0.7}
{"distance_angstrom": 6.32, "energy_kcal_per_mol": -0.3}
{"distance_angstrom": 7.32, "energy_kcal_per_mol": -0.1}
{"distance_angstrom": 9.32, "energy_kcal_per_mol": -0.1}

CC(=O)[O-] and NN, O···H

{"distance_angstrom": 1.59, "energy_kcal_per_mol": -11.9}
{"distance_angstrom": 1.79, "energy_kcal_per_mol": -18.5}
{"distance_angstrom": 1.99, "energy_kcal_per_mol": -20.0}
{"distance_angstrom": 2.19, "energy_kcal_per_mol": -19.2}
{"distance_angstrom": 2.39, "energy_kcal_per_mol": -17.5}
{"distance_angstrom": 2.69, "energy_kcal_per_mol": -14.7}
{"distance_angstrom": 2.99, "energy_kcal_per_mol": -12.2}
{"distance_angstrom": 3.49, "energy_kcal_per_mol": -9.1}
{"distance_angstrom": 3.99, "energy_kcal_per_mol": -6.9}
{"distance_angstrom": 4.99, "energy_kcal_per_mol": -4.4}
{"distance_angstrom": 5.99, "energy_kcal_per_mol": -3.1}
{"distance_angstrom": 7.99, "energy_kcal_per_mol": -1.7}